## Acidities of C#CCC(C=C)SC#N (calculated, isolated molecules, 298.15 K, machine-learned potential, ±2 kJ/mol)

ion formed	atom	deprotonation enthalpy (kJ/mol)
[C-]#CCC(C=C)SC#N	C	1530